Conformers of OB(O)COCC(F)(F)F, computed (gas phase, atoms numbered as in the SMILES, hydrogens last, from a machine-learned potential, ±0.4 kJ/mol)

conformer: shape | energy above the lowest (kJ/mol)
1: H11-O1-B2-O3 180°; O1-B2-O3-H12 0°; O1-B2-C4-O5 0°; B2-C4-O5-C6 179°; C4-O5-C6-C7 -180°; hydrogen bond O1-H···O5 2.19 Å | 0.0
2: H11-O1-B2-O3 0°; O1-B2-O3-H12 -180°; O1-B2-C4-O5 -178°; B2-C4-O5-C6 177°; C4-O5-C6-C7 91°; hydrogen bond O3-H···O5 2.17 Å | 1.5
3: H11-O1-B2-O3 180°; O1-B2-O3-H12 180°; O1-B2-C4-O5 1°; B2-C4-O5-C6 -180°; C4-O5-C6-C7 179°; hydrogen bond O1-H···O5 2.18 Å | 12.3